One bond to hydrogen stretched or pressed, computed positions (Å) and forces (eV/Å, ±0.009). Atoms in the order of the SMILES, hydrogens last

molecule,bond,relaxed length (Å),length (Å),"force on H, away from its neighbour (eV/Å)",energy above the relaxed shape (eV)
C#C/C=C/C=C/C=C\C=C,C9–H18,1.083,0.952,6.696,0.385
C[C@H](Cl)[N+](=O)[O-],C2–H10,1.083,0.996,3.836,0.152
CC(C)(C)/C=C(/CC#N)C1CC1,C10–H25,1.078,1.293,-4.237,0.559
CCCN(C)/C=C\c1ccc(C)cc1,C12–H29,1.088,1.307,-3.985,0.533
O=C(/C=C\[C@H](O)CO)c1ccccc1,C12–H24,1.081,1.297,-4.187,0.552
CN(C)/C=C\OCCO,C1–H10,1.087,1.196,-2.661,0.160

# C#C/C=C/C=C/C=C\C=C

atom x y z Fx Fy Fz
C1 0.466 -5.636 0.426 0.001 0.007 -0.012
C2 0.000 -4.587 0.050 -0.010 0.026 -0.009
C3 -0.568 -3.366 -0.407 -0.012 -0.059 0.001
C4 -0.098 -2.153 -0.055 0.023 0.059 0.016
C5 -0.677 -0.918 -0.518 0.025 0.006 0.018
C6 -0.209 0.300 -0.167 -0.006 -0.012 -0.015
C7 -0.797 1.530 -0.638 -0.005 0.000 0.004
C8 -0.385 2.781 -0.331 -0.064 0.120 -0.052
C9 0.725 3.131 0.531 -3.395 4.734 -2.698
C10 1.070 4.401 0.788 -0.099 0.106 -0.079
H11 0.884 -6.554 0.756 0.003 -0.013 0.010
H12 -1.422 -3.438 -1.069 -0.001 -0.004 -0.003
H13 0.757 -2.090 0.609 -0.004 -0.006 -0.004
H14 -1.532 -0.985 -1.183 -0.013 -0.002 -0.007
H15 0.647 0.350 0.496 0.017 0.010 0.020
H16 -1.649 1.426 -1.299 0.003 -0.005 -0.002
H17 -0.929 3.613 -0.762 -0.014 -0.005 -0.012
H18 1.228 2.429 0.932 3.520 -4.959 2.802
H19 0.522 5.226 0.351 0.023 0.009 0.018
H20 1.900 4.640 1.435 0.009 -0.014 0.006

# C[C@H](Cl)[N+](=O)[O-]

atom x y z Fx Fy Fz
C1 -0.675 0.739 0.576 -0.008 0.027 -0.037
C2 0.435 -0.249 0.319 0.086 2.947 -2.245
Cl3 2.024 0.490 0.473 0.024 0.018 0.001
N4 0.274 -0.794 -1.083 0.025 0.129 -0.058
O5 -0.141 -1.939 -1.158 -0.010 -0.040 0.040
O6 0.510 -0.051 -2.015 -0.004 -0.016 -0.010
H7 -0.590 1.112 1.592 -0.001 0.007 0.017
H8 -0.599 1.568 -0.122 -0.004 0.008 0.002
H9 -1.638 0.244 0.456 -0.004 0.000 0.002
H10 0.402 -1.051 0.909 -0.103 -3.078 2.288

# CC(C)(C)/C=C(/CC#N)C1CC1

atom x y z Fx Fy Fz
C1 -0.366 0.958 -2.052 0.004 0.040 -0.033
C2 0.528 1.386 -0.883 -0.037 -0.013 0.002
C3 1.753 2.099 -1.461 -0.002 0.024 0.022
C4 -0.213 2.375 0.023 0.041 0.054 0.006
C5 1.024 0.192 -0.090 0.009 -0.014 0.004
C6 0.330 -0.787 0.509 -0.077 0.211 -0.075
C7 1.110 -1.865 1.235 -0.023 -0.024 0.031
C8 1.071 -1.694 2.691 0.005 0.008 -0.001
N9 1.038 -1.548 3.838 0.001 -0.007 -0.007
C10 -1.148 -0.909 0.517 -1.929 3.125 -0.789
C11 -1.874 -1.832 1.462 -0.076 0.104 0.034
C12 -1.811 -2.170 0.006 -0.079 0.109 -0.085
H13 -0.659 1.836 -2.631 0.018 -0.012 0.002
H14 0.172 0.278 -2.713 0.005 -0.002 -0.007
H15 -1.270 0.456 -1.720 0.009 -0.008 -0.008
H16 1.448 2.968 -2.046 0.004 -0.015 0.009
H17 2.415 2.440 -0.664 -0.005 -0.001 -0.013
H18 2.319 1.432 -2.112 0.004 -0.007 -0.011
H19 -0.508 3.256 -0.550 0.005 0.002 -0.002
H20 0.431 2.700 0.841 -0.009 0.000 -0.014
H21 -1.110 1.943 0.461 0.018 0.033 0.006
H22 2.105 0.135 0.007 -0.002 -0.005 -0.005
H23 0.724 -2.860 1.005 0.007 -0.006 0.002
H24 2.153 -1.844 0.921 -0.025 0.010 -0.003
H25 -1.788 0.180 0.239 2.056 -3.585 0.934
H26 -1.299 -2.430 2.152 0.016 0.016 0.003
H27 -2.812 -1.476 1.862 0.021 -0.020 -0.010
H28 -2.700 -2.054 -0.594 0.015 -0.020 0.013
H29 -1.166 -2.982 -0.295 0.023 0.005 -0.008

# CCCN(C)/C=C\c1ccc(C)cc1

atom x y z Fx Fy Fz
C1 -1.998 -2.729 1.590 -0.030 0.003 0.005
C2 -3.108 -1.702 1.417 0.001 -0.013 0.000
C3 -2.685 -0.304 1.838 0.008 0.007 0.023
N4 -1.565 0.198 1.052 0.000 0.013 -0.002
C5 -0.893 1.315 1.706 0.014 -0.012 -0.003
C6 -1.900 0.430 -0.291 -0.036 -0.013 0.017
C7 -1.057 0.674 -1.311 0.019 0.011 -0.017
C8 0.407 0.656 -1.333 -0.012 -0.002 -0.011
C9 1.185 -0.015 -0.379 0.026 0.013 -0.004
C10 2.568 -0.038 -0.481 0.022 -0.020 0.018
C11 3.233 0.609 -1.525 0.064 0.141 -0.229
C12 4.732 0.588 -1.609 1.042 1.610 -2.771
C13 2.461 1.269 -2.477 -0.073 -0.008 0.001
C14 1.074 1.285 -2.388 0.028 0.000 0.004
H15 -1.669 -2.771 2.629 0.003 -0.003 -0.006
H16 -2.337 -3.723 1.303 0.007 0.004 0.006
H17 -1.138 -2.470 0.976 0.017 0.000 -0.006
H18 -3.437 -1.686 0.376 -0.001 -0.003 0.002
H19 -3.979 -1.984 2.012 0.003 0.002 -0.003
H20 -3.542 0.385 1.777 0.003 -0.005 0.001
H21 -2.363 -0.326 2.881 -0.005 -0.001 -0.022
H22 -0.069 1.668 1.094 -0.006 -0.003 0.000
H23 -1.580 2.152 1.883 -0.010 0.012 0.000
H24 -0.495 0.983 2.663 0.001 -0.002 0.002
H25 -2.965 0.413 -0.513 0.007 0.005 0.001
H26 -1.530 0.908 -2.257 0.004 -0.001 0.007
H27 0.695 -0.528 0.436 -0.006 -0.002 0.010
H28 3.144 -0.571 0.265 0.008 -0.009 0.015
H29 5.152 1.210 -2.679 -1.254 -1.902 3.270
H30 5.179 1.071 -0.741 0.072 0.114 -0.147
H31 5.108 -0.435 -1.644 0.068 0.069 -0.169
H32 2.949 1.771 -3.303 0.013 -0.001 0.009
H33 0.495 1.796 -3.147 0.003 -0.002 0.000

# O=C(/C=C\[C@H](O)CO)c1ccccc1

atom x y z Fx Fy Fz
O1 1.098 0.405 -1.083 0.019 0.004 -0.008
C2 0.127 0.511 -0.343 -0.013 0.011 -0.002
C3 -0.979 -0.472 -0.379 -0.017 -0.003 0.007
C4 -0.823 -1.748 -0.759 -0.028 -0.002 0.009
C5 0.483 -2.391 -1.153 0.031 0.016 0.017
O6 0.868 -2.000 -2.463 -0.002 -0.018 0.002
C7 0.357 -3.899 -1.195 -0.010 -0.012 -0.020
O8 -0.594 -4.301 -2.161 -0.002 -0.004 0.002
C9 0.030 1.658 0.602 0.002 -0.019 -0.011
C10 0.887 2.746 0.419 -0.049 -0.057 0.020
C11 0.838 3.824 1.290 0.055 0.216 0.102
C12 -0.056 3.818 2.357 -0.141 2.886 2.364
C13 -0.903 2.733 2.552 -0.035 0.172 0.164
C14 -0.866 1.657 1.672 0.054 0.047 -0.022
H15 -1.962 -0.121 -0.094 0.010 -0.002 -0.002
H16 -1.699 -2.385 -0.796 0.013 0.007 -0.002
H17 1.262 -2.114 -0.435 -0.015 -0.003 -0.009
H18 1.050 -1.053 -2.399 0.002 0.014 0.000
H19 1.340 -4.327 -1.410 0.004 0.003 0.002
H20 0.014 -4.276 -0.233 0.002 -0.001 0.001
H21 -0.350 -3.854 -2.977 0.002 0.003 0.002
H22 1.580 2.725 -0.409 -0.003 0.016 0.015
H23 1.497 4.667 1.141 0.002 -0.004 -0.006
H24 -0.097 4.825 3.173 0.130 -3.254 -2.632
H25 -1.591 2.724 3.384 -0.003 -0.011 -0.002
H26 -1.518 0.812 1.836 -0.011 -0.006 0.008

# CN(C)/C=C\OCCO

atom x y z Fx Fy Fz
C1 2.513 -0.261 0.490 0.020 -2.260 -0.671
N2 1.144 0.227 0.434 0.037 -0.095 -0.031
C3 1.074 1.648 0.780 0.045 -0.003 0.016
C4 0.258 -0.589 1.177 -0.032 -0.004 0.018
C5 -1.071 -0.498 1.092 -0.001 0.018 -0.007
O6 -1.665 0.460 0.318 0.015 -0.004 0.009
C7 -2.368 -0.058 -0.812 -0.026 0.001 -0.008
C8 -1.438 -0.785 -1.765 0.027 0.019 0.014
O9 -0.338 0.006 -2.148 -0.026 -0.012 -0.020
H10 2.549 -1.407 0.150 -0.066 2.551 0.754
H11 3.129 0.320 -0.193 -0.002 -0.077 -0.039
H12 2.938 -0.177 1.499 -0.002 -0.104 -0.028
H13 0.050 1.992 0.689 -0.002 -0.007 -0.005
H14 1.431 1.830 1.801 -0.004 -0.002 -0.002
H15 1.699 2.208 0.087 -0.002 0.000 -0.003
H16 0.691 -1.338 1.830 0.002 0.000 0.001
H17 -1.725 -1.155 1.655 0.002 -0.005 0.002
H18 -3.171 -0.729 -0.485 0.009 0.008 -0.004
H19 -2.801 0.816 -1.293 0.005 -0.014 0.000
H20 -1.106 -1.724 -1.313 0.003 -0.008 0.000
H21 -1.997 -1.031 -2.669 -0.009 -0.001 -0.011
H22 0.210 0.139 -1.357 0.007 -0.001 0.013